Acidities of N#CC1CCCC1S (computed, gas phase, 298.15 K, ±1.9 kJ/mol):

| ion formed | atom | deprotonation enthalpy (kJ/mol) |
| --- | --- | --- |
| N#CC1CCCC1[S-] | S | 1426 |